Deprotonation enthalpies of Cc1ccc(S(C)(=O)=O)o1 (computed, gas phase, 298.15 K, from a machine-learned potential, ±0.5 kcal/mol)

ion formed: atom, deprotonation enthalpy (kcal/mol)
- [CH2-]S(=O)(=O)c1ccc(C)o1: C, 362.7